# Computed conformers (isolated molecules, atoms numbered as in the SMILES, hydrogens last, ±0.1 kcal/mol)

## CO[C@H](CP(C)C)c1c(C#N)cc(C)nc1/C(=N\O)C(F)(F)F

{"conformer": "1", "shape": "C1-O2-C3-C4 -167°; O2-C3-C4-P5 64°; C3-C4-P5-C6 170°; O2-C3-C8-C9 54°; N15-C16-C17-N18 116°", "relative_energy_kcal_per_mol": 0.00}
{"conformer": "2", "shape": "C1-O2-C3-C4 -156°; O2-C3-C4-P5 179°; C3-C4-P5-C6 176°; O2-C3-C8-C9 -135°; N15-C16-C17-N18 -87°", "relative_energy_kcal_per_mol": 0.21}
{"conformer": "3", "shape": "C1-O2-C3-C4 -71°; O2-C3-C4-P5 180°; C3-C4-P5-C6 175°; O2-C3-C8-C9 -139°; N15-C16-C17-N18 -87°", "relative_energy_kcal_per_mol": 1.49}
{"conformer": "4", "shape": "C1-O2-C3-C4 -147°; O2-C3-C4-P5 74°; C3-C4-P5-C6 86°; O2-C3-C8-C9 -144°; N15-C16-C17-N18 -90°", "relative_energy_kcal_per_mol": 1.53}
{"conformer": "5", "shape": "C1-O2-C3-C4 -165°; O2-C3-C4-P5 74°; C3-C4-P5-C6 -179°; O2-C3-C8-C9 42°; N15-C16-C17-N18 -106°", "relative_energy_kcal_per_mol": 1.77}

## NC[C@H](O)[C@H](O)C[C@H]1CO1

{"conformer": "1", "shape": "H11-N1-C2-C3 85°; N1-C2-C3-O4 55°; C2-C3-O4-H16 -37°; C2-C3-C5-O6 -50°; C3-C5-O6-H18 -159°; hydrogen bond O4-H···N1 2.18 Å; hydrogen bond O6-H···O10 2.01 Å", "relative_energy_kcal_per_mol": 0.00}
{"conformer": "2", "shape": "H11-N1-C2-C3 75°; N1-C2-C3-O4 43°; C2-C3-O4-H16 -30°; C2-C3-C5-O6 49°; C3-C5-O6-H18 -169°; hydrogen bond N1-H···O6 2.21 Å; hydrogen bond O4-H···N1 2.04 Å; hydrogen bond O6-H···O10 2.02 Å", "relative_energy_kcal_per_mol": 2.00}
{"conformer": "3", "shape": "H11-N1-C2-C3 163°; N1-C2-C3-O4 -49°; C2-C3-O4-H16 33°; C2-C3-C5-O6 65°; C3-C5-O6-H18 48°; hydrogen bond O4-H···N1 2.08 Å; hydrogen bond O6-H···O4 2.19 Å", "relative_energy_kcal_per_mol": 2.07}
{"conformer": "4", "shape": "H11-N1-C2-C3 -63°; N1-C2-C3-O4 -63°; C2-C3-O4-H16 -55°; C2-C3-C5-O6 176°; C3-C5-O6-H18 -30°; hydrogen bond O4-H···O10 1.93 Å; hydrogen bond O6-H···O4 2.14 Å", "relative_energy_kcal_per_mol": 2.13}
{"conformer": "5", "shape": "H11-N1-C2-C3 56°; N1-C2-C3-O4 -67°; C2-C3-O4-H16 -55°; C2-C3-C5-O6 176°; C3-C5-O6-H18 -30°; hydrogen bond O4-H···O10 1.94 Å; hydrogen bond O6-H···O4 2.14 Å", "relative_energy_kcal_per_mol": 2.19}